**Tautomers (calculated, isolated molecules, 298.15 K, ±0.4 kcal/mol)**

tautomer A: tautomer B | ΔH (A to B) (kcal/mol) | ΔG (A to B) (kcal/mol)
OC(O)=CNC1CO1: O=C(O)CNC1CO1 | -19.7 | -20.8
OC(O)=CNC=C(O)O: O=C(O)CNCC(=O)O | -45.5 | -45.4
O=C(O)CNC=C(O)O: O=C(O)CNCC(=O)O | -20.6 | -20.3
OCCNC=C(O)O: O=C(O)CNCCO | -22.9 | -21.7
OC(O)=CNCCl: O=C(O)CNCCl | -23.1 | -23.3